Electron affinities of radicals, computed (gas phase, 298.15 K, machine-learned potential, ±0.5 kcal/mol):

{"radical": "[CH2]C(=O)NCOC(=O)CC=O", "anion": "[CH2-]C(=O)NCOC(=O)CC=O", "electron_affinity_kcal_per_mol": 48.2}
{"radical": "CC(=O)NCOC(=O)[CH]C=O", "anion": "CC(=O)NCOC(=O)[CH-]C=O", "electron_affinity_kcal_per_mol": 73.8}
{"radical": "CC(=O)[N]COC(=O)CC=O", "anion": "CC(=O)[N-]COC(=O)CC=O", "electron_affinity_kcal_per_mol": 75.1}
{"radical": "CN(c1cnns1)c1scc(F)c1B([O])O", "anion": "CN(c1cnns1)c1scc(F)c1B([O-])O", "electron_affinity_kcal_per_mol": 87.4}